Isomers (calculated, isolated molecules, 298.15 K, ±0.015 eV)

C6H14OSi:

isomer: ΔH relative to the lowest isomer listed (eV)
[SiH3]COCC1CCC1: 1.838
CC(C)/C=C/[C@H](O)[SiH3]: 1.115
C=C(C)C[C@H]([SiH3])CO: 1.039
C=COC[Si](C)(C)C: 0.145
CC[SiH2]OCC1CC1: 0.100
CC[SiH2]CCC(C)=O: 0.000

C12H8Cl2N4O6:

N#CN(O)c1[nH]nc2c1[C@](Cl)(C#CC(=O)O)C[C@H]2O[C@H](Cl)C(=O)O: 0.107
N#CN(O)c1[nH]nc2c1[C@](Cl)(C#CC(=O)O)C[C@@H]2O[C@@H](Cl)C(=O)O: 0.077
N#CN(O)c1[nH]nc2c1[C@](Cl)(C#CC(=O)O)C[C@H]2O[C@@H](Cl)C(=O)O: 0.011
N#CN(O)c1[nH]nc2c1[C@](Cl)(C#CC(=O)O)C[C@@H]2O[C@H](Cl)C(=O)O: 0.000